Conformers (calculated, isolated molecules, atoms numbered as in the SMILES, hydrogens last, from a machine-learned potential, ±0.1 kcal/mol)

**C=C[C@H]1CCO[C@H]2CNC[C@H]2[C@H](C(=O)O[C@H]2CCSCN2)C1**

conformer: shape | ΔE (kcal/mol)
- 1: C1-C2-C3-C4 123°; C11-C12-C13-O14 119°; C12-C13-O15-C16 179°; C13-O15-C16-C17 169°; O15 on C16 equatorial; hydrogen bond N21-H···O14 2.28 Å | 0.00
- 2: C1-C2-C3-C4 123°; C11-C12-C13-O14 -28°; C12-C13-O15-C16 168°; C13-O15-C16-C17 165° | 2.87
- 3: C1-C2-C3-C4 -124°; C11-C12-C13-O14 132°; C12-C13-O15-C16 -176°; C13-O15-C16-C17 85°; O15 on C16 equatorial | 2.88
- 4: C1-C2-C3-C4 111°; C11-C12-C13-O14 121°; C12-C13-O15-C16 -177°; C13-O15-C16-C17 82° | 3.74
- 5: C1-C2-C3-C4 -5°; C11-C12-C13-O14 107°; C12-C13-O15-C16 179°; C13-O15-C16-C17 81° | 4.39

**C=C[C@H]1CCO[C@H]2CNC[C@@H]2[C@H](C(=O)O[C@H]2CCSCN2)C1**

- 1: C1-C2-C3-C4 114°; C11-C12-C13-O14 -10°; C12-C13-O15-C16 177°; C13-O15-C16-C17 83°; O15 on C16 axial | 0.00
- 2: C1-C2-C3-C4 120°; C11-C12-C13-O14 -106°; C12-C13-O15-C16 -177°; C13-O15-C16-C17 83°; O15 on C16 axial | 3.58
- 3: C1-C2-C3-C4 122°; C11-C12-C13-O14 -169°; C12-C13-O15-C16 173°; C13-O15-C16-C17 81°; O15 on C16 axial | 3.91
- 4: C1-C2-C3-C4 -8°; C11-C12-C13-O14 -153°; C12-C13-O15-C16 179°; C13-O15-C16-C17 83°; O15 on C16 equatorial | 4.15
- 5: C1-C2-C3-C4 8°; C11-C12-C13-O14 -38°; C12-C13-O15-C16 172°; C13-O15-C16-C17 86°; O15 on C16 axial | 5.20

**C=C[C@H]1CCOC[C@@H]1NC(=O)c1nnc2ccccc2n1**

- 1: C1-C2-C3-C4 117°; C7-C8-N9-C10 77°; C8-N9-C10-O11 -4°; N9-C10-C12-N13 -2°; C2 on C3 equatorial; N9 on C8 equatorial | 0.00
- 2: C1-C2-C3-C4 121°; C7-C8-N9-C10 139°; C8-N9-C10-O11 -9°; N9-C10-C12-N13 -4°; C2 on C3 equatorial; N9 on C8 equatorial | 0.15
- 3: C1-C2-C3-C4 8°; C7-C8-N9-C10 159°; C8-N9-C10-O11 -3°; N9-C10-C12-N13 -5°; C2 on C3 axial; N9 on C8 axial | 0.82
- 4: C1-C2-C3-C4 3°; C7-C8-N9-C10 108°; C8-N9-C10-O11 -1°; N9-C10-C12-N13 2°; C2 on C3 equatorial; N9 on C8 equatorial | 1.30
- 5: C1-C2-C3-C4 -133°; C7-C8-N9-C10 155°; C8-N9-C10-O11 -2°; N9-C10-C12-N13 -6°; C2 on C3 axial; N9 on C8 axial | 1.63

**C=C[C@H]1CCOCS1**

- 1: C1-C2-C3-C4 122°; C2 on C3 equatorial | 0.00
- 2: C1-C2-C3-C4 128° | 4.66
- 3: C1-C2-C3-C4 117° | 5.12
- 4: C1-C2-C3-C4 120° | 5.36
- 5: C1-C2-C3-C4 0° | 5.93